## Conformers (computed, isolated molecules, atoms numbered as in the SMILES, hydrogens last, from a machine-learned potential, ±0.1 kcal/mol)

### CSc1cc(S(N)(=O)=O)n[nH]1

| conformer | shape | relative energy (kcal/mol) |
| --- | --- | --- |
| 1 | C1-S2-C3-C4 82°; C4-C5-S6-N7 -176°; C5-S6-N7-H16 -64° | 0.00 |
| 2 | C1-S2-C3-C4 -1°; C4-C5-S6-N7 -169°; C5-S6-N7-H16 65° | 0.25 |
| 3 | C1-S2-C3-C4 4°; C4-C5-S6-N7 -162°; C5-S6-N7-H16 -63° | 0.25 |

18
CSc1cc(S(N)(=O)=O)n[nH]1 conformer 1, 0.00 kcal/mol
C 1.889 0.732 -2.926
S 2.227 -0.744 -1.933
C 1.069 -0.510 -0.650
C -0.282 -0.775 -0.560
C -0.624 -0.363 0.739
S -2.214 -0.448 1.489
N -2.048 0.272 2.935
O -2.495 -1.822 1.730
O -3.084 0.363 0.707
N 0.418 0.113 1.416
N 1.431 0.017 0.549
H 2.079 1.634 -2.353
H 2.571 0.688 -3.772
H 0.864 0.717 -3.285
H -0.918 -1.204 -1.312
H -1.417 -0.225 3.547
H -1.823 1.253 2.858
H 2.356 0.301 0.821

18
CSc1cc(S(N)(=O)=O)n[nH]1 conformer 2, 0.25 kcal/mol
C 1.653 -1.438 -2.728
S 0.382 -2.385 -1.878
C -0.079 -1.203 -0.685
C 0.366 0.074 -0.407
C -0.425 0.471 0.689
S -0.383 2.033 1.495
N -1.259 1.843 2.850
O 0.967 2.260 1.885
O -1.082 2.957 0.669
N -1.286 -0.459 1.071
N -1.057 -1.473 0.215
H 2.042 -2.090 -3.504
H 2.453 -1.173 -2.042
H 1.226 -0.547 -3.182
H 1.134 0.638 -0.901
H -0.839 1.187 3.493
H -2.227 1.627 2.655
H -1.588 -2.321 0.305

18
CSc1cc(S(N)(=O)=O)n[nH]1 conformer 3, 0.25 kcal/mol
C -0.042 -1.024 -3.343
S 0.988 -1.916 -2.169
C 0.594 -1.021 -0.728
C -0.297 0.000 -0.470
C -0.110 0.268 0.900
S -0.992 1.438 1.872
N -0.078 1.680 3.193
O -1.006 2.654 1.131
O -2.197 0.818 2.306
N 0.811 -0.504 1.458
N 1.226 -1.284 0.443
H 0.145 -1.482 -4.310
H 0.240 0.025 -3.377
H -1.093 -1.131 -3.090
H -0.974 0.486 -1.147
H 0.024 0.841 3.748
H 0.809 2.110 2.976
H 1.952 -1.958 0.607

### O=C[C@]1(NC(F)F)C[C@H]2CSCC[C@]2(C(F)F)CN1CF

| conformer | shape | relative energy (kcal/mol) |
| --- | --- | --- |
| 1 | O1-C2-C3-N4 0°; C2-C3-N4-C5 165°; C3-N4-C5-F6 -69°; C13-C14-C15-F16 67°; C18-N19-C20-F21 -62°; C2 on C3 axial; N4 on C3 equatorial; C10 on C9 equatorial; C13 on C14 equatorial; C15 on C14 axial; C20 on N19 equatorial; C8 on C9 equatorial; C15 on C14 axial; C18 on C14 equatorial; hydrogen bond N4-H···O1 2.08 Å | 0.00 |
| 2 | O1-C2-C3-N4 21°; C2-C3-N4-C5 -165°; C3-N4-C5-F6 88°; C13-C14-C15-F16 -175°; C18-N19-C20-F21 -65°; C2 on C3 axial; N4 on C3 equatorial; C10 on C9 equatorial; C13 on C14 equatorial; C15 on C14 axial; C20 on N19 equatorial; C8 on C9 equatorial; C15 on C14 axial; C18 on C14 equatorial | 1.42 |
| 3 | O1-C2-C3-N4 140°; C2-C3-N4-C5 -70°; C3-N4-C5-F6 68°; C13-C14-C15-F16 66°; C18-N19-C20-F21 -60°; C2 on C3 axial; N4 on C3 equatorial; C10 on C9 equatorial; C13 on C14 equatorial; C15 on C14 axial; C20 on N19 equatorial; C8 on C9 equatorial; C15 on C14 axial; C18 on C14 equatorial | 1.86 |
| 4 | O1-C2-C3-N4 144°; C2-C3-N4-C5 -70°; C3-N4-C5-F6 -176°; C13-C14-C15-F16 -66°; C18-N19-C20-F21 -61°; C2 on C3 axial; N4 on C3 equatorial; C10 on C9 equatorial; C13 on C14 equatorial; C15 on C14 axial; C20 on N19 equatorial; C8 on C9 equatorial; C15 on C14 axial; C18 on C14 equatorial | 2.85 |
| 5 | O1-C2-C3-N4 149°; C2-C3-N4-C5 173°; C3-N4-C5-F6 135°; C13-C14-C15-F16 -70°; C18-N19-C20-F21 -66° | 3.46 |

### O=C[C@]1(NC(F)F)C[C@H]2CSCC[C@@]2(C(F)F)CN1CF

| conformer | shape | relative energy (kcal/mol) |
| --- | --- | --- |
| 1 | O1-C2-C3-N4 109°; C2-C3-N4-C5 -73°; C3-N4-C5-F6 -81°; C13-C14-C15-F16 -64°; C18-N19-C20-F21 60° | 0.00 |
| 2 | O1-C2-C3-N4 -19°; C2-C3-N4-C5 -75°; C3-N4-C5-F6 50°; C13-C14-C15-F16 -177°; C18-N19-C20-F21 66°; C2 on C3 equatorial; N4 on C3 axial; C10 on C9 axial; C13 on C14 equatorial; C15 on C14 axial; C20 on N19 equatorial; C8 on C9 equatorial; C15 on C14 equatorial; C18 on C14 axial | 1.24 |
| 3 | O1-C2-C3-N4 -142°; C2-C3-N4-C5 23°; C3-N4-C5-F6 -79°; C13-C14-C15-F16 51°; C18-N19-C20-F21 62° | 2.01 |
| 4 | O1-C2-C3-N4 131°; C2-C3-N4-C5 -61°; C3-N4-C5-F6 -175°; C13-C14-C15-F16 170°; C18-N19-C20-F21 74° | 2.11 |
| 5 | O1-C2-C3-N4 17°; C2-C3-N4-C5 -160°; C3-N4-C5-F6 -58°; C13-C14-C15-F16 55°; C18-N19-C20-F21 -151°; hydrogen bond N4-H···O1 2.02 Å | 2.80 |

### COc1ccc([C@H]2O[C@H]2C(=O)O)cc1

| conformer | shape | relative energy (kcal/mol) |
| --- | --- | --- |
| 1 | C1-O2-C3-C4 -178°; C5-C6-C7-O8 53°; O8-C9-C10-O11 -178°; C9-C10-O12-H22 0°; hydrogen bond O12-H···O8 2.04 Å | 0.00 |
| 2 | C1-O2-C3-C4 -179°; C5-C6-C7-O8 -8°; O8-C9-C10-O11 3°; C9-C10-O12-H22 -179° | 0.18 |
| 3 | C1-O2-C3-C4 177°; C5-C6-C7-O8 -142°; O8-C9-C10-O11 -177°; C9-C10-O12-H22 0°; hydrogen bond O12-H···O8 2.06 Å | 0.24 |
| 4 | C1-O2-C3-C4 -179°; C5-C6-C7-O8 -178°; O8-C9-C10-O11 -176°; C9-C10-O12-H22 178° | 0.65 |

### COc1ccc([C@H]2O[C@@H]2C(=O)O)cc1

| conformer | shape | relative energy (kcal/mol) |
| --- | --- | --- |
| 1 | C1-O2-C3-C4 -179°; C5-C6-C7-O8 -25°; O8-C9-C10-O11 175°; C9-C10-O12-H22 7°; hydrogen bond O12-H···O8 2.01 Å | 0.00 |
| 2 | C1-O2-C3-C4 180°; C5-C6-C7-O8 159°; O8-C9-C10-O11 174°; C9-C10-O12-H22 7°; hydrogen bond O12-H···O8 2.01 Å | 0.08 |
| 3 | C1-O2-C3-C4 -180°; C5-C6-C7-O8 -21°; O8-C9-C10-O11 -28°; C9-C10-O12-H22 178° | 0.35 |
| 4 | C1-O2-C3-C4 -180°; C5-C6-C7-O8 164°; O8-C9-C10-O11 -26°; C9-C10-O12-H22 177° | 0.40 |

### C[C@H](C[C@](O)(Oc1ccccc1)C(=O)O)c1nonc1Cl

| conformer | shape | relative energy (kcal/mol) |
| --- | --- | --- |
| 1 | C1-C2-C3-C4 178°; C2-C3-C4-O5 -177°; C3-C4-O5-H28 107°; C3-C4-O6-C7 -178°; C4-O6-C7-C8 175°; hydrogen bond O5-H···O14 2.02 Å; hydrogen bond O15-H···N17 2.08 Å | 0.00 |
| 2 | C1-C2-C3-C4 165°; C2-C3-C4-O5 -55°; C3-C4-O5-H28 150°; C3-C4-O6-C7 48°; C4-O6-C7-C8 -125°; hydrogen bond O5-H···O14 2.08 Å | 0.43 |
| 3 | C1-C2-C3-C4 171°; C2-C3-C4-O5 63°; C3-C4-O5-H28 111°; C3-C4-O6-C7 -179°; C4-O6-C7-C8 -177°; hydrogen bond O5-H···O14 2.05 Å | 0.70 |
| 4 | C1-C2-C3-C4 94°; C2-C3-C4-O5 -59°; C3-C4-O5-H28 145°; C3-C4-O6-C7 -179°; C4-O6-C7-C8 103°; hydrogen bond O5-H···O14 2.07 Å | 1.17 |
| 5 | C1-C2-C3-C4 166°; C2-C3-C4-O5 170°; C3-C4-O5-H28 109°; C3-C4-O6-C7 -175°; C4-O6-C7-C8 -8°; hydrogen bond O5-H···O14 2.05 Å | 1.30 |